Star of single atoms of Ca and F, Ca10F10, calculated

Start (Å):
Ca -0.85 6.37 0.00
F -1.59 3.93 0.02
Ca -2.37 1.52 -0.09
F -3.21 -0.83 -0.04
Ca -3.87 -3.22 0.07
F -4.71 -5.72 0.08
Ca -2.24 -4.96 -0.03
F -0.19 -3.52 -0.03
Ca 1.82 -2.10 0.02
F 3.92 -0.57 0.02
Ca 5.86 0.93 0.02
F 7.88 2.43 0.12
Ca 3.78 2.78 -0.06
F 1.22 2.77 -0.08
Ca -3.74 2.65 0.03
F -6.28 2.82 -0.11
Ca -5.87 1.03 -0.01
F 2.31 -4.94 -0.03
Ca 4.39 -6.53 -0.09
F 3.90 -3.22 -0.01

Relaxed: Ca10F10
Energy released: 660 kcal/mol, ±2%

Heated to 2200 K, 1.5 ps at each temperature: Ca9F10 and Ca